Calculated positions (Å) and forces (eV/Å, ±0.009), a distorted molecule. Atoms in the order of the SMILES, hydrogens last

CC(=O)OOCC(C)C

Energy above the relaxed shape: 0.446 eV

atom x y z Fx Fy Fz
C1 -1.077 1.261 3.008 0.058 -0.113 0.017
C2 -0.927 1.361 1.524 2.830 3.624 -0.348
O3 -0.232 2.207 0.968 -0.874 -0.977 0.840
O4 -1.590 0.454 0.875 -1.786 -2.091 1.392
O5 -1.539 0.578 -0.500 0.520 -0.084 -1.440
C6 -0.867 -0.597 -0.958 -1.086 -0.515 -1.960
C7 0.646 -0.622 -0.780 -1.371 0.830 0.505
C8 1.287 0.528 -1.506 -0.856 2.206 0.997
C9 1.169 -1.919 -1.240 1.037 -1.918 -0.107
H10 -0.836 0.250 3.291 0.124 -0.337 0.333
H11 -2.104 1.429 3.277 -0.450 0.087 0.142
H12 -0.437 1.979 3.535 -0.170 -0.288 -0.497
H13 -1.128 -0.564 -2.058 0.395 0.015 0.927
H14 -1.408 -1.499 -0.583 0.597 0.618 0.135
H15 0.778 -0.527 0.295 0.453 0.108 0.205
H16 0.818 1.520 -1.158 0.754 -1.453 -0.434
H17 2.339 0.571 -1.281 0.449 0.043 0.002
H18 1.155 0.494 -2.574 -0.071 -0.326 -0.450
H19 2.273 -1.996 -1.071 -0.876 0.061 -0.162
H20 0.987 -2.075 -2.307 0.076 0.122 0.012
H21 0.696 -2.778 -0.726 0.247 0.391 -0.110